Calculated positions (Å) and forces (kcal/mol/Å, ±0.2), distorted molecules. Atoms in the order of the SMILES, hydrogens last

## C=CC/C=C/C=C\[C@@H]1CO1

Energy above the relaxed shape: 28.0 kcal/mol

atom  x (Å)   y (Å)   z (Å)   Fx (kcal/mol/Å)  Fy (kcal/mol/Å)  Fz (kcal/mol/Å)
C1    -2.063  3.294   -2.399  -40.6            134.6            -6.1
C2    -1.332  2.320   -2.045  71.4             -89.3            15.1
C3    -0.182  2.276   -1.013  -32.1            36.6             24.5
C4    -0.555  1.328   0.149   -41.7            67.7             -30.5
C5    0.109   0.239   0.336   -7.0             -70.7            70.0
C6    -0.257  -0.732  1.419   -20.7            99.5             -46.4
C7    0.370   -1.766  1.816   56.6             -120.6           11.2
C8    1.555   -2.478  1.143   -46.6            129.9            -16.8
C9    1.651   -3.850  1.068   11.7             -108.2           -17.1
O10   2.428   -3.128  1.987   30.8             0.4              30.2
H11   -2.798  3.381   -3.197  3.3              -19.1            4.0
H12   -1.895  4.323   -1.948  -4.4             -29.8            -5.8
H13   -1.455  1.399   -2.601  -0.8             -8.6             3.3
H14   0.795   2.010   -1.472  -17.7            1.0              6.7
H15   -0.120  3.332   -0.579  4.7              -28.4            -14.2
H16   -1.473  1.554   0.766   24.3             -3.6             -20.8
H17   1.006   0.049   -0.128  40.7             -7.9             -34.4
H18   -1.079  -0.414  2.001   -23.4            5.4              10.3
H19   -0.076  -2.383  2.598   5.7              6.3              3.0
H20   1.985   -1.845  0.336   1.4              -14.7            12.5
H21   2.275   -4.339  0.292   -15.4            9.9              6.6
H22   0.929   -4.531  1.530   0.0              9.4              -5.1

## CC(C)CSC(=O)CO

Energy above the relaxed shape: 71.2 kcal/mol

atom  x (Å)   y (Å)   z (Å)   Fx (kcal/mol/Å)  Fy (kcal/mol/Å)  Fz (kcal/mol/Å)
C1    -1.583  0.811   1.757   236.0            36.3             -33.4
C2    -1.180  0.720   0.268   -59.7            -96.6            8.9
C3    -2.184  1.436   -0.560  -30.4            34.3             -0.2
C4    0.131   1.133   -0.101  93.7             86.6             59.4
S5    1.554   0.170   0.678   -31.1            5.4              -24.3
C6    1.538   -1.097  -0.593  115.0            -23.7            121.8
O7    0.905   -1.177  -1.538  -88.5            5.6              -109.5
C8    2.655   -2.192  -0.311  -13.4            31.7             -49.8
O9    2.482   -3.214  -1.323  284.1            -117.7           277.5
H10   -0.796  0.186   2.349   -29.1            26.0             -19.1
H11   -2.401  0.389   1.892   -175.8           -68.3            32.2
H12   -1.406  1.837   2.016   -16.1            12.3             15.1
H13   -1.221  -0.388  -0.043  -3.0             27.9             12.6
H14   -1.995  1.405   -1.635  -0.3             -1.3             3.4
H15   -3.248  1.184   -0.356  18.4             -7.5             -3.5
H16   -2.114  2.475   -0.210  -2.1             5.1              -11.7
H17   0.374   2.251   0.330   -15.0            -55.2            -27.4
H18   0.338   1.128   -1.140  1.4              0.0              -22.2
H19   2.474   -2.554  0.671   5.2              -13.8            17.8
H20   3.618   -1.590  -0.383  -19.4            -28.1            1.1
H21   1.939   -2.922  -1.813  -269.8           141.2            -248.7

## C=C/C=C(\OC(C)=O)C(=O)C1CC1

Energy above the relaxed shape: 235.1 kcal/mol

atom  x (Å)   y (Å)   z (Å)   Fx (kcal/mol/Å)  Fy (kcal/mol/Å)  Fz (kcal/mol/Å)
C1    0.621   -1.513  3.548   -94.7            -153.0           582.0
C2    0.858   -1.396  2.459   166.6            56.9             -540.8
C3    0.085   -0.656  1.538   -60.8            113.8            -33.2
C4    0.402   -0.059  0.313   66.5             -111.8           112.9
O5    1.633   -0.472  -0.070  -14.3            33.0             -95.1
C6    1.497   -0.796  -1.504  -49.3            -191.5           78.4
C7    2.819   -1.155  -2.012  35.3             -120.3           0.2
O8    0.557   -1.620  -1.829  48.8             110.9            20.1
C9    -0.337  0.780   -0.445  -3.0             153.5            -177.3
O10   0.112   1.467   -1.604  -10.2            -90.3            115.1
C11   -1.636  1.177   -0.147  -139.4           26.4             71.5
C12   -2.751  1.701   -1.232  -9.5             -107.7           -55.2
C13   -2.290  2.668   -0.332  140.6            -152.3           -191.3
H14   -0.230  -1.256  4.260   16.8             8.7              -43.0
H15   1.175   -2.396  4.206   -12.8            59.6             -34.8
H16   1.822   -1.657  1.835   -35.4            -13.3            44.5
H17   -0.682  -0.020  1.979   -17.2            -18.9            7.3
H18   2.599   -1.973  -2.813  17.7             37.9             32.6
H19   2.981   -0.302  -2.432  61.1             115.6            -82.2
H20   3.820   -1.461  -1.387  -73.7            20.6             -18.2
H21   -2.210  0.805   0.839   37.3             6.3              -57.8
H22   -3.706  1.177   -1.105  4.6              12.2             14.3
H23   -2.497  1.434   -2.330  9.8              34.9             46.8
H24   -2.744  2.925   0.367   -172.3           85.1             249.5
H25   -1.646  3.310   -0.664  87.6             84.0             -46.4

## O=CC[C@@H](C[SiH3])[C@H]1CO1

Energy above the relaxed shape: 12.9 kcal/mol

atom  x (Å)   y (Å)   z (Å)   Fx (kcal/mol/Å)  Fy (kcal/mol/Å)  Fz (kcal/mol/Å)
O1    -2.550  -1.116  -0.159  -107.2           74.6             -83.8
C2    -1.752  -1.640  0.462   108.3            -84.2            86.8
C3    -0.332  -1.143  0.686   -0.9             -27.5            28.6
C4    -0.014  0.071   -0.115  31.2             26.9             -1.5
C5    1.286   0.774   0.408   -16.7            -16.7            19.4
Si6   1.077   1.712   2.016   -39.9            -1.7             -14.3
C7    0.226   -0.279  -1.553  45.0             -55.3            28.7
C8    -0.784  -0.141  -2.542  -27.1            -9.2             -59.5
O9    0.348   0.750   -2.451  -6.7             32.0             -18.1
H10   -1.970  -2.619  0.965   2.3              4.7              0.1
H11   0.369   -2.019  0.521   -14.8            22.9             -1.6
H12   -0.235  -0.943  1.789   -3.9             -3.4             -19.4
H13   -0.839  0.799   -0.097  2.5              -6.4             3.4
H14   2.093   0.053   0.560   -1.2             -4.1             -4.5
H15   1.612   1.464   -0.329  8.5              16.3             -17.4
H16   0.039   2.775   1.803   7.2              -4.4             1.5
H17   0.543   0.850   3.080   0.7              -4.0             3.3
H18   2.275   2.303   2.472   27.2             11.9             8.2
H19   1.039   -1.056  -1.706  -24.5            14.6             7.8
H20   -0.780  -0.761  -3.496  -0.7             17.3             34.3
H21   -1.750  0.300   -2.270  10.6             -4.3             -2.0

## ClC[C@@H]1COO1

Energy above the relaxed shape: 95.3 kcal/mol

atom  x (Å)   y (Å)   z (Å)   Fx (kcal/mol/Å)  Fy (kcal/mol/Å)  Fz (kcal/mol/Å)
Cl1   0.842   -1.828  1.141   30.8             -30.3            -8.0
C2    -0.400  -0.754  0.766   -85.5            59.8             135.6
C3    -0.523  -0.128  -0.507  200.2            -70.1            -66.5
C4    0.818   0.839   -0.795  -174.1           -95.6            213.9
O5    -0.072  1.786   -0.278  -65.8            65.1             -10.4
O6    -1.342  0.872   -0.576  -41.2            110.6            -6.5
H7    -1.468  -1.270  0.951   53.3             25.8             2.0
H8    -0.240  0.264   1.648   -21.5            -71.0            -57.8
H9    -0.317  -0.865  -1.247  -44.0            -21.8            -33.3
H10   1.372   0.952   -1.503  107.5            42.9             -221.9
H11   1.503   0.685   -0.047  40.3             -15.4            53.1

## C=C[C@@H](S/C=C/C1CC1)[C@H]1CO1

Energy above the relaxed shape: 28.7 kcal/mol

atom  x (Å)   y (Å)   z (Å)   Fx (kcal/mol/Å)  Fy (kcal/mol/Å)  Fz (kcal/mol/Å)
C1    2.634   3.168   0.813   67.5             71.4             15.4
C2    2.257   2.090   1.451   -14.6            -30.9            11.0
C3    1.010   1.381   1.030   3.9              -30.2            38.4
S4    1.492   -0.323  0.449   19.4             29.1             11.1
C5    -0.022  -0.904  -0.081  -16.7            -6.8             17.1
C6    -0.118  -1.626  -1.174  2.4              -8.3             -57.7
C7    -1.370  -2.313  -1.642  43.5             3.9              33.3
C8    -1.677  -2.447  -3.083  45.8             41.5             -39.8
C9    -1.155  -3.594  -2.373  8.1              -116.3           5.5
C10   0.036   1.243   2.240   -44.1            71.6             -104.0
C11   -0.918  2.370   2.425   -15.3            -41.4            -16.9
O12   -1.373  1.036   1.803   42.4             34.2             41.7
H13   3.548   3.779   1.187   -33.9            -30.8            -14.3
H14   2.165   3.696   -0.009  -10.3            -14.3            -0.2
H15   2.811   1.654   2.296   -3.1             9.6              -10.3
H16   0.579   1.961   0.241   -14.9            0.1              -12.3
H17   -0.853  -0.826  0.593   -6.3             3.6              4.3
H18   0.779   -1.652  -1.857  -23.9            -4.8             15.1
H19   -2.156  -2.308  -0.910  -8.1             1.9              -1.6
H20   -2.688  -2.370  -3.355  -22.6            -1.0             -13.0
H21   -0.899  -1.985  -3.764  -32.7            -6.8             16.6
H22   -1.881  -4.502  -2.164  33.7             47.4             -7.0
H23   -0.094  -4.022  -2.632  -48.0            29.4             15.6
H24   0.402   0.758   3.051   16.1             -40.4            52.5
H25   -1.347  2.568   3.405   1.8              -5.4             -3.6
H26   -1.023  3.186   1.711   9.7              -6.3             3.0